Isomers, calculated (gas phase, 298.15 K, ±0.013 eV)

C16H20O4S

isomer,relative enthalpy (eV)
COC(=O)[C@H]1CCC[C@@H](Sc2ccccc2C(=O)O)CC1,0.094
COC(=O)[C@H]1CCC[C@H](Sc2ccccc2C(=O)O)CC1,0.000

C6H10ClNO

isomer,relative enthalpy (eV)
C=CO[C@H](Cl)/C=C\CN,0.069
C=CO[C@H](Cl)/C=C/CN,0.000

C16H25NO3S

isomer,relative enthalpy (eV)
CS(=O)(=O)[C@H]1CCCC[C@@](N)(Cc2ccccc2CO)C1,0.071
CS(=O)(=O)[C@H]1CCCC[C@](N)(Cc2ccccc2CO)C1,0.000